Relaxed molecules: calculated positions (Å); atoms in the order of the SMILES, hydrogens last

19
C5H8BNO4
O 0.626 0.919 2.511
C 0.502 0.859 1.314
C 1.650 1.055 0.347
C 1.518 0.202 -0.882
C 2.631 -0.612 -1.363
O 1.549 -1.207 -0.639
N -0.754 0.686 0.691
C -1.389 -0.408 0.893
B -2.811 -0.552 0.218
O -3.299 0.470 -0.524
O -3.506 -1.699 0.396
H 1.669 2.110 0.064
H 2.566 0.829 0.887
H 0.758 0.501 -1.595
H 3.572 -0.581 -0.829
H 2.682 -0.885 -2.408
H -0.944 -1.196 1.505
H -2.669 1.198 -0.531
H -4.353 -1.689 -0.054

Bonds of each atom but hydrogen, with their lengths:
O1: C2 1.205
C2: O1 1.205, C3 1.514, N7 1.413
C3: C2 1.514, C4 1.502, H12 1.092, H13 1.087
C4: C3 1.502, C5 1.460, O6 1.430, H14 1.084
C5: C4 1.460, O6 1.431, H15 1.082, H16 1.081
O6: C4 1.430, C5 1.431
N7: C2 1.413, C8 1.281
C8: N7 1.281, B9 1.581, H17 1.092
B9: C8 1.581, O10 1.354, O11 1.353
O10: B9 1.354, H18 0.963
O11: B9 1.353, H19 0.959

Double bonds: O1=C2, N7=C8

SMILES: O=C(C[C@H]1CO1)/N=C/B(O)O

24
C7H11BO5
C -0.489 -3.838 -0.448
C -1.258 -2.775 -0.208
O -0.872 -1.481 -0.078
C 0.535 -1.238 -0.174
C 0.806 0.152 0.310
C -0.146 1.018 0.635
O 0.219 2.282 1.064
C -0.790 3.151 1.341
C -0.229 4.451 1.828
O -1.953 2.888 1.213
B 1.034 -1.359 -1.685
O 0.183 -1.205 -2.729
O 2.360 -1.556 -1.902
H 0.581 -3.794 -0.568
H -0.967 -4.802 -0.526
H -2.329 -2.858 -0.093
H 1.069 -1.943 0.472
H 1.845 0.447 0.366
H -1.205 0.821 0.610
H -1.039 5.149 2.003
H 0.327 4.283 2.749
H 0.465 4.851 1.092
H -0.724 -1.088 -2.433
H 2.576 -1.556 -2.838

Bonds of each atom but hydrogen, with their lengths:
C1: C2 1.334, H14 1.078, H15 1.079
C2: C1 1.334, O3 1.357, H16 1.080
O3: C2 1.357, C4 1.431
C4: O3 1.431, C5 1.497, B11 1.596, H17 1.095
C5: C4 1.497, C6 1.327, H18 1.082
C6: C5 1.327, O7 1.384, H19 1.077
O7: C6 1.384, C8 1.360
C8: O7 1.360, C9 1.497, O10 1.199
C9: C8 1.497, H20 1.083, H21 1.089, H22 1.088
O10: C8 1.199
B11: C4 1.596, O12 1.356, O13 1.358
O12: B11 1.356, H23 0.961
O13: B11 1.358, H24 0.961

Double bonds: C1=C2, C5=C6, C8=O10

SMILES: C=CO[C@H](/C=C/OC(C)=O)B(O)O